Bond lengths and angles, calculated (isolated molecules, atoms numbered as in the SMILES, hydrogens last)

C#C[C@H](Cc1ncn[nH]1)[C@@H]([C@H]1C[C@H]1/C=N\O)[Si](C)(C)C:

bond: length (Å)
- C1#C2: 1.206
- C2-C3: 1.465
- C3-C4: 1.544
- C4-C5: 1.489
- C5:N6: 1.324
- N6:C7: 1.360
- C7:N8: 1.319
- N8:N9: 1.354
- C3-C10: 1.547
- C10-C11: 1.515
- C11-C12: 1.495
- C12-C13: 1.507
- C13-C14: 1.469
- C14=N15: 1.280
- N15-O16: 1.406
- C10-Si17: 1.909
- Si17-C18: 1.869
- Si17-C19: 1.866
- Si17-C20: 1.870
- N9:C5: 1.346
- C13-C11: 1.528

angle: value (degrees)
- C1-C2-C3: 179.0
- C2-C3-C4: 109.3
- C2-C3-C10: 112.1
- C4-C3-C10: 114.1
- C3-C4-C5: 112.8
- C4-C5-N6: 125.5
- C4-C5-N9: 125.1
- N6-C5-N9: 109.4
- C5-N6-C7: 103.0
- N6-C7-N8: 115.2
- C7-N8-N9: 101.9
- N8-N9-C5: 110.7
- C3-C10-C11: 109.1
- C3-C10-Si17: 118.4

C#C[C@H](Cc1ncn[nH]1)[C@@H]([C@H]1C[C@@H]1/C=N/O)[Si](C)(C)C:

bond: length (Å)
- C1#C2: 1.207
- C2-C3: 1.469
- C3-C4: 1.544
- C4-C5: 1.491
- C5:N6: 1.324
- N6:C7: 1.361
- C7:N8: 1.319
- N8:N9: 1.352
- C3-C10: 1.548
- C10-C11: 1.514
- C11-C12: 1.495
- C12-C13: 1.500
- C13-C14: 1.472
- C14=N15: 1.275
- N15-O16: 1.406
- C10-Si17: 1.915
- Si17-C18: 1.871
- Si17-C19: 1.868
- Si17-C20: 1.868
- N9:C5: 1.345
- C13-C11: 1.527

angle: value (degrees)
- C1-C2-C3: 177.4
- C2-C3-C4: 109.1
- C2-C3-C10: 113.1
- C4-C3-C10: 114.2
- C3-C4-C5: 114.4
- C4-C5-N6: 125.9
- C4-C5-N9: 124.9
- N6-C5-N9: 109.2
- C5-N6-C7: 103.0
- N6-C7-N8: 115.1
- C7-N8-N9: 101.8
- N8-N9-C5: 110.9
- C3-C10-C11: 110.2
- C3-C10-Si17: 112.6

C#C[C@H](Cc1nsnc1N)[C@@H](SC)c1cccc(C)c1:

bond: length (Å)
- C1#C2: 1.206
- C2-C3: 1.465
- C3-C4: 1.544
- C4-C5: 1.496
- C5:N6: 1.318
- N6:S7: 1.630
- S7:N8: 1.635
- N8:C9: 1.318
- C9-N10: 1.382
- C3-C11: 1.544
- C11-S12: 1.824
- S12-C13: 1.801
- C11-C14: 1.506
- C14:C15: 1.397
- C15:C16: 1.392
- C16:C17: 1.390
- C17:C18: 1.395
- C18-C19: 1.503
- C18:C20: 1.393
- C9:C5: 1.437
- C20:C14: 1.396

angle: value (degrees)
- C1-C2-C3: 176.4
- C2-C3-C4: 109.2
- C2-C3-C11: 115.2
- C4-C3-C11: 112.3
- C3-C4-C5: 112.7
- C4-C5-N6: 121.2
- C4-C5-C9: 126.0
- N6-C5-C9: 112.8
- C5-N6-S7: 107.7
- N6-S7-N8: 98.7
- S7-N8-C9: 107.1
- N8-C9-N10: 121.9
- N8-C9-C5: 113.6
- N10-C9-C5: 124.4

C#C[C@](Cl)(B(O)O)[C@H](CB(O)O)Oc1nn[nH]n1:

bond: length (Å)
- C1#C2: 1.205
- C2-C3: 1.455
- C3-Cl4: 1.813
- C3-B5: 1.623
- B5-O6: 1.349
- B5-O7: 1.350
- C3-C8: 1.547
- C8-C9: 1.515
- C9-B10: 1.584
- B10-O11: 1.358
- B10-O12: 1.364
- C8-O13: 1.452
- O13-C14: 1.332
- C14:N15: 1.348
- N15:N16: 1.313
- N16:N17: 1.312
- N17:N18: 1.327
- N18:C14: 1.324

angle: value (degrees)
- C1-C2-C3: 177.6
- C2-C3-Cl4: 108.0
- C2-C3-B5: 109.5
- C2-C3-C8: 110.7
- Cl4-C3-B5: 109.6
- Cl4-C3-C8: 106.9
- B5-C3-C8: 112.0
- C3-B5-O6: 120.1
- C3-B5-O7: 121.8
- O6-B5-O7: 118.1
- C3-C8-C9: 113.7
- C3-C8-O13: 105.3
- C9-C8-O13: 107.4
- C8-C9-B10: 115.3

C#C[C@](Cl)(B(O)O)[C@@H](CB(O)O)Oc1nn[nH]n1:

bond: length (Å)
- C1#C2: 1.206
- C2-C3: 1.452
- C3-Cl4: 1.811
- C3-B5: 1.620
- B5-O6: 1.348
- B5-O7: 1.352
- C3-C8: 1.540
- C8-C9: 1.516
- C9-B10: 1.586
- B10-O11: 1.362
- B10-O12: 1.362
- C8-O13: 1.455
- O13-C14: 1.333
- C14:N15: 1.348
- N15:N16: 1.315
- N16:N17: 1.310
- N17:N18: 1.327
- N18:C14: 1.324

angle: value (degrees)
- C1-C2-C3: 175.9
- C2-C3-Cl4: 109.1
- C2-C3-B5: 111.6
- C2-C3-C8: 112.7
- Cl4-C3-B5: 107.9
- Cl4-C3-C8: 106.1
- B5-C3-C8: 109.1
- C3-B5-O6: 121.4
- C3-B5-O7: 120.5
- O6-B5-O7: 118.0
- C3-C8-C9: 115.9
- C3-C8-O13: 103.8
- C9-C8-O13: 111.1
- C8-C9-B10: 119.2

C#C[C@H](Cl)C(=O)NC1CCCCC1:

bond: length (Å)
- C1#C2: 1.204
- C2-C3: 1.453
- C3-Cl4: 1.799
- C3-C5: 1.538
- C5=O6: 1.217
- C5-N7: 1.341
- N7-C8: 1.454
- C8-C9: 1.521
- C9-C10: 1.526
- C10-C11: 1.525
- C11-C12: 1.525
- C12-C13: 1.525
- C13-C8: 1.525

angle: value (degrees)
- C1-C2-C3: 178.7
- C2-C3-Cl4: 109.8
- C2-C3-C5: 109.8
- Cl4-C3-C5: 113.7
- C3-C5-O6: 117.8
- C3-C5-N7: 117.0
- O6-C5-N7: 125.1
- C5-N7-C8: 121.7
- N7-C8-C9: 109.7
- N7-C8-C13: 111.2
- C9-C8-C13: 111.2
- C8-C9-C10: 110.8
- C9-C10-C11: 111.4
- C10-C11-C12: 110.9